## Tautomeric equilibria (computed, gas phase, 298.15 K, ±1.4 kJ/mol)

tautomer A: tautomer B; ΔH (A to B) (kJ/mol); ΔG (A to B) (kJ/mol)
- FC(F)(F)C=CS: FC(F)(F)CC=S; 2.7; 2.9